Distorted molecules: calculated positions (Å) and forces (eV/Å, ±0.009); atoms in the order of the SMILES, hydrogens last

## C=C[C@@H](O/C=C/C(=O)O)c1ccco1

Energy above the relaxed shape: 11.404 eV

24
positions, forces
C -0.814 -1.214 3.255 0.478 0.230 -1.591
C 0.183 -0.816 2.573 0.196 0.725 -1.675
C 0.105 -0.643 1.175 5.106 0.797 -8.552
O -1.140 -0.873 0.504 -0.812 -0.025 4.797
C -1.396 -1.047 -0.712 7.644 0.816 -4.119
C -0.548 -1.037 -1.821 6.312 3.807 9.901
C -0.889 -1.139 -3.086 3.251 -0.579 -7.434
O -1.834 -1.571 -3.624 -3.321 -0.771 -0.477
O 0.269 -0.900 -4.099 2.628 6.638 12.552
C 0.710 0.869 0.515 -5.875 -7.874 3.918
C -0.058 1.959 0.864 14.650 -1.940 -10.188
C 0.793 2.966 0.313 3.919 -0.466 -2.019
C 1.945 2.064 -0.239 1.750 14.794 -2.266
O 1.844 0.870 -0.323 -4.935 -6.435 4.462
H -1.703 -1.244 2.840 -4.206 -0.773 -1.888
H -0.721 -1.244 4.203 0.344 -0.613 6.517
H 1.090 -0.545 2.968 2.091 0.295 0.932
H 0.978 -1.386 0.597 -2.392 1.512 1.643
H -2.220 -1.307 -1.093 -7.675 -1.818 -0.833
H 0.708 -0.511 -1.358 -3.963 -2.062 -2.487
H 0.009 -1.331 -4.742 -4.197 -6.460 -9.943
H -0.726 2.133 1.390 -11.232 1.706 8.538
H 0.696 4.133 0.251 0.512 -2.692 0.135
H 2.849 2.350 -0.771 -0.273 1.190 0.073

## C=C(C)C[C@@](O)(OC)OC(F)(F)F

Energy above the relaxed shape: 1.828 eV

24
positions, forces
C 1.682 -1.133 1.864 2.334 -3.138 1.213
C 0.600 -0.467 1.758 -5.843 3.392 0.845
C -0.703 -0.673 2.632 2.040 -5.127 -1.713
C 0.414 0.690 0.782 -0.075 1.540 2.301
C -0.203 0.198 -0.491 2.068 3.451 0.733
O 0.497 -0.783 -0.966 0.642 -2.155 -3.654
O -1.485 0.068 -0.353 -3.162 -0.466 0.081
C -2.222 -0.292 -1.521 -1.191 -1.039 -0.437
O -0.076 1.325 -1.486 0.245 1.372 -0.363
C 0.991 1.578 -2.237 -1.904 -1.198 -3.875
F 0.964 2.840 -2.845 -0.130 -2.114 1.850
F 2.135 1.367 -1.690 1.113 0.308 0.546
F 0.935 0.691 -3.397 0.351 1.527 1.901
H 1.727 -2.033 2.538 0.251 1.150 -0.728
H 2.518 -0.849 1.270 0.738 -0.142 -0.255
H -0.398 -1.673 3.257 -1.334 2.376 -1.126
H -0.939 0.113 3.269 -0.181 1.470 1.028
H -1.576 -0.906 1.931 1.155 0.326 1.132
H 1.407 1.060 0.582 0.238 0.236 -0.477
H -0.169 1.592 1.251 0.839 -1.910 -0.924
H 0.854 -1.388 -0.349 0.341 -0.583 1.395
H -3.266 -0.560 -1.228 0.957 0.379 0.232
H -2.309 0.528 -2.251 0.492 -0.355 0.374
H -1.804 -1.219 -1.954 0.017 0.695 -0.076

## CO/C=N\CF

Energy above the relaxed shape: 0.695 eV

12
positions, forces
C 1.275 -1.523 -0.566 0.076 0.528 -0.942
O 0.616 -0.376 -0.082 -1.106 1.177 0.615
C -0.767 -0.307 -0.214 0.759 -2.071 -2.563
N -1.482 0.676 0.089 1.051 0.689 1.394
C -0.748 1.768 0.824 -3.979 1.402 -6.919
F -1.734 2.724 1.048 0.732 -0.226 0.456
H 2.308 -1.448 -0.261 0.194 0.156 -0.024
H 0.857 -2.367 -0.100 -0.505 -1.363 0.376
H 1.216 -1.600 -1.668 -0.020 0.039 0.534
H -1.173 -1.175 -0.877 0.471 1.418 1.444
H -0.377 1.426 1.650 2.242 -1.624 4.916
H -0.048 2.206 0.095 0.083 -0.127 0.715

## C=C[C@@H]([SiH3])C[C@H](C=C)[S@@](C)=O

Energy above the relaxed shape: 8.043 eV

27
positions, forces
C -2.025 -2.622 -1.469 -2.727 -3.114 -15.061
C -1.928 -2.445 -0.311 1.279 2.416 12.197
C -0.959 -1.457 0.110 0.055 3.854 6.616
Si 0.460 -2.287 1.113 -0.201 3.928 -1.521
C -0.535 -0.287 -0.723 7.798 -5.552 1.514
C 0.042 0.900 -0.136 9.173 -1.447 -0.680
C -0.541 1.816 0.713 -2.020 -0.844 -2.952
C -0.190 1.963 1.889 2.047 2.502 10.960
S 0.830 1.980 -1.557 1.902 -4.055 -2.462
C 2.090 2.790 -0.610 -0.150 5.073 -0.808
O 1.730 0.875 -2.541 -2.740 3.372 3.147
H -1.469 -2.104 -2.288 -0.465 -0.377 0.987
H -2.801 -3.313 -1.838 0.595 0.115 -0.150
H -2.485 -2.992 0.454 0.187 0.245 -0.215
H -1.566 -0.664 1.151 1.316 -2.533 -2.271
H -0.208 -3.101 1.911 -1.650 -2.869 2.353
H 1.211 -1.337 1.946 0.129 0.081 0.054
H 1.282 -2.806 0.125 1.337 -1.137 -1.166
H -1.210 0.107 -1.186 -8.510 3.333 -5.924
H 0.259 -0.672 -1.485 -1.258 0.872 0.881
H 1.340 0.544 0.370 -3.766 0.859 -1.018
H -1.381 2.286 0.378 -2.424 1.222 -0.878
H -0.819 2.587 2.704 1.301 -1.091 -2.304
H 0.750 1.589 2.459 -1.620 0.077 -1.672
H 1.691 3.588 0.252 0.758 -2.426 -2.242
H 2.837 2.115 -0.241 0.307 -0.298 0.024
H 2.513 3.561 -1.511 -0.654 -2.207 2.593

## N#Cc1ccc([C@@H](CC=O)CC(=O)O)cc1

Energy above the relaxed shape: 10.929 eV

27
positions, forces
N 3.822 -4.594 0.216 -8.230 8.861 2.082
C 2.886 -3.575 0.433 9.452 -9.352 -2.127
C 1.989 -2.471 0.394 6.945 -0.441 0.696
C 0.802 -2.831 0.188 -9.711 5.256 -0.927
C -0.315 -1.768 0.106 5.961 1.977 2.265
C -0.047 -0.389 0.466 7.539 -7.016 -2.299
C -0.906 0.656 0.330 -3.931 0.177 -6.501
C -0.690 1.559 1.303 -5.880 2.394 10.459
C -2.095 2.336 1.921 3.073 2.738 -3.522
O -2.945 2.545 1.093 -1.252 -0.567 1.036
C -0.667 1.478 -1.266 -7.488 -0.136 7.579
C -1.200 0.706 -2.355 -3.385 -7.128 3.890
O -1.948 -0.408 -2.290 3.458 6.061 -0.654
O -0.655 1.231 -3.330 -0.412 0.563 -8.781
C 1.525 -0.109 0.543 -3.814 -9.956 -0.993
C 2.509 -1.185 0.455 -5.962 3.816 0.695
H 0.365 -3.714 0.048 -0.579 -3.864 -0.386
H -1.250 -2.047 -0.112 -3.337 -1.116 -0.789
H -1.972 0.329 0.289 0.750 0.285 -0.012
H 0.050 2.184 1.567 3.011 2.203 -0.214
H -0.828 1.063 2.411 1.346 -0.350 -2.015
H -1.947 3.083 2.806 -0.364 -1.769 -0.561
H -1.434 2.371 -0.901 1.287 -2.053 -1.657
H 0.170 1.910 -0.977 4.766 1.448 -0.742
H -1.110 0.898 -4.224 1.515 0.647 2.472
H 1.798 0.785 0.641 2.348 7.150 0.822
H 3.465 -0.896 0.615 2.893 0.173 0.187

## C[S@@](=O)C[C@@](O)(C#N)[Si](C)(C)C

Energy above the relaxed shape: 0.271 eV

27
positions, forces
C 2.015 0.185 3.121 1.832 -1.081 -4.089
S 0.870 1.415 2.607 -0.892 0.766 0.289
O 1.608 2.440 1.807 0.195 -0.211 -0.005
C -0.146 0.472 1.415 0.120 -0.123 0.021
C 0.339 0.563 -0.036 0.006 -0.023 -0.003
O 0.319 1.900 -0.503 0.004 0.005 0.000
C 1.668 -0.050 -0.199 -0.066 0.052 0.032
N 2.666 -0.612 -0.373 0.066 -0.045 -0.025
Si -0.855 -0.396 -1.217 0.006 -0.003 -0.003
C -2.545 0.349 -0.980 0.023 -0.002 -0.009
C -0.819 -2.196 -0.733 -0.005 0.022 -0.008
C -0.212 -0.130 -2.937 0.004 -0.006 0.009
H 2.579 -0.206 2.143 -1.145 0.810 1.999
H 2.769 0.626 3.710 0.535 0.562 0.972
H 1.547 -0.659 3.546 -0.679 -0.723 0.807
H -0.208 -0.558 1.772 -0.004 -0.005 -0.022
H -1.135 0.926 1.462 0.032 0.020 0.032
H 0.872 2.409 0.114 -0.005 -0.002 -0.007
H -3.232 -0.036 -1.734 -0.014 -0.007 -0.010
H -2.500 1.432 -1.086 0.001 0.009 -0.001
H -2.965 0.113 -0.003 -0.011 -0.001 0.019
H -1.211 -2.361 0.270 -0.001 -0.002 0.012
H 0.197 -2.591 -0.776 0.012 -0.005 0.003
H -1.431 -2.779 -1.422 -0.009 -0.010 -0.008
H -0.195 0.933 -3.174 0.003 0.012 -0.002
H -0.845 -0.637 -3.667 0.001 -0.004 -0.003
H 0.802 -0.517 -3.039 -0.008 -0.002 -0.001

## C1=CC=CC(c2ccco2)C=C1

Energy above the relaxed shape: 0.749 eV

22
positions, forces
C 2.177 -1.031 1.843 -1.436 3.513 -0.335
C 2.153 0.346 2.032 -0.971 0.281 0.904
C 0.953 1.247 1.978 0.100 -2.516 -3.535
C 0.015 1.095 0.957 2.474 -1.048 2.100
C 0.191 0.000 -0.080 -0.564 1.848 -0.269
C -0.749 0.212 -1.185 -1.851 -0.223 -1.403
C -0.631 0.453 -2.530 -0.164 -0.282 1.715
C -1.963 0.531 -3.027 0.973 0.608 -4.458
C -2.822 0.310 -2.067 -0.392 -0.439 2.866
O -2.101 0.108 -0.881 -0.083 0.175 -0.295
C 0.041 -1.274 0.593 1.086 -2.810 1.855
C 1.043 -1.750 1.437 -1.796 -0.629 -1.400
H 3.041 -1.513 2.121 1.759 -1.181 0.580
H 3.006 0.769 2.552 0.088 0.009 -0.206
H 0.871 2.084 2.596 0.066 0.967 1.103
H -0.878 1.634 0.967 -1.231 0.906 -0.072
H 1.162 0.119 -0.518 0.910 -0.129 -0.058
H 0.301 0.497 -3.033 0.402 0.217 -0.524
H -2.206 0.703 -4.115 0.176 -0.192 1.532
H -3.900 0.267 -1.986 0.380 0.006 0.011
H -0.797 -1.962 0.387 0.369 0.746 0.069
H 1.003 -2.779 1.792 -0.296 0.174 -0.182

## CC[C@@H](Br)CSC

Energy above the relaxed shape: 2.521 eV

18
positions, forces
C 0.444 -2.269 -0.318 -0.439 -2.749 -5.488
C -0.596 -1.355 -0.067 -6.056 3.977 -0.601
C -0.515 -0.175 0.861 7.518 -1.691 0.368
Br -0.188 -0.900 2.709 -0.365 0.441 -0.253
C 0.891 0.587 0.528 0.510 0.746 1.446
S 0.909 1.299 -1.200 -1.588 1.019 2.629
C -0.376 2.711 -0.702 2.487 -1.909 -4.370
H 1.241 -1.820 -0.834 1.378 0.430 -0.461
H 0.040 -3.148 -1.148 0.976 2.425 2.330
H 0.734 -2.789 0.489 1.243 -1.729 2.932
H -1.037 -0.731 -0.968 1.014 -1.877 0.858
H -1.452 -1.849 0.369 -0.578 -0.658 -0.404
H -1.239 0.527 0.898 -2.699 1.601 0.098
H 1.810 -0.061 0.538 -1.283 0.067 0.196
H 1.139 1.382 1.396 -0.752 -1.367 -2.219
H -0.248 3.194 -1.689 -0.459 0.840 1.083
H -0.042 3.156 0.159 0.928 1.349 1.629
H -1.329 2.319 -0.638 -1.837 -0.916 0.226